## Bond dissociation enthalpies of CC(=O)c1cccc(NC(=O)CBr)c1, computed (gas phase, 298.15 K, from a machine-learned potential, ±0.03 eV)

bond	radicals formed	bond dissociation enthalpy (eV)
C-H	CC(=O)c1cc[c]c(NC(=O)CBr)c1 + hydrogen atom, [H]	4.923
C-H	CC(=O)c1c[c]cc(NC(=O)CBr)c1 + hydrogen atom, [H]	4.898
C-N	CC(=O)c1c[c]ccc1 + [NH]C(=O)CBr	4.890
C-H	CC(=O)c1[c]ccc(NC(=O)CBr)c1 + hydrogen atom, [H]	4.887
C-H	CC(=O)c1[c]c(NC(=O)CBr)ccc1 + hydrogen atom, [H]	4.869
C-C	acetyl radical, C[C]=O + O=C(CBr)Nc1c[c]ccc1	4.257
N-H	CC(=O)c1cccc([N]C(=O)CBr)c1 + hydrogen atom, [H]	4.250
C-H	[CH2]C(=O)c1cccc(NC(=O)CBr)c1 + hydrogen atom, [H]	4.188
C-H	CC(=O)c1cccc(NC(=O)[CH]Br)c1 + hydrogen atom, [H]	4.068
C-C	CC(=O)c1cccc(N[C]=O)c1 + [CH2]Br	3.743
C-C	methyl radical, [CH3] + O=[C]c1cccc(NC(=O)CBr)c1	3.711
C-N	CC(=O)c1cccc([NH])c1 + O=[C]CBr	3.683
C-Br	[CH2]C(=O)Nc1cccc(C(C)=O)c1 + bromine atom, [Br]	2.843